# Effects of one substituent, calculated (isolated molecules, 298.15 K, machine-learned potential, ±0.02 eV)

## Deprotonation enthalpy

substituent,molecule,product,deprotonation enthalpy (eV)
fluoro,C#CNC(=O)NF,C#C[N-]C(=O)NF,14.317
acetoxy,C#CNC(=O)NOC(C)=O,C#C[N-]C(=O)NOC(C)=O,14.382
4-methylphenyl,C#CNC(=O)Nc1ccc(C)cc1,C#C[N-]C(=O)Nc1ccc(C)cc1,14.607
trimethylsilyl,C#CNC(=O)N[Si](C)(C)C,C#C[N-]C(=O)N[Si](C)(C)C,14.767
dimethylamino,C#CNC(=O)NN(C)C,C#C[N-]C(=O)NN(C)C,14.830
H,C#CNC(N)=O,C#C[N-]C(N)=O,14.889

## Proton affinity

substituent,molecule,product,proton affinity (eV)
methylsulfonyl,CS(=O)(=O)c1cc([N+](=O)[O-])n[nH]1,CS(=O)(=O)c1cc([N+](=O)[O-])[nH+][nH]1,8.314
fluoro,O=[N+]([O-])c1cc(F)[nH]n1,O=[N+]([O-])c1cc(F)[nH][nH+]1,8.356
methoxycarbonyl,COC(=O)c1cc([N+](=O)[O-])n[nH]1,COC(=O)c1cc([N+](=O)[O-])[nH+][nH]1,8.532
H,O=[N+]([O-])c1cc[nH]n1,O=[N+]([O-])c1cc[nH][nH+]1,8.556
methyl,Cc1cc([N+](=O)[O-])n[nH]1,Cc1cc([N+](=O)[O-])[nH+][nH]1,8.797
isopropyl,CC(C)c1cc([N+](=O)[O-])n[nH]1,CC(C)c1cc([N+](=O)[O-])[nH+][nH]1,8.906
hydroxymethyl,O=[N+]([O-])c1cc(CO)[nH]n1,O=[N+]([O-])c1cc(CO)[nH][nH+]1,8.911
phenyl,O=[N+]([O-])c1cc(-c2ccccc2)[nH]n1,O=[N+]([O-])c1cc(-c2ccccc2)[nH][nH+]1,8.914